(BaO)12 clusters by shape (±0.017 eV), computed:

shape: block of 2 × 2 × 6 atoms, stack of 3 rings of 8 atoms, block of 2 × 3 × 4 atoms, stack of 4 rings of 6 atoms, hollow cage, stack of 2 rings of 12 atoms
neighbours per atom: 3.7, 3.3, 3.8, 3.5, 3.0, 3.0
length × width × height (Å): 12.9 × 2.8 × 2.8, 6.3 × 6.3 × 5.2, 7.9 × 5.4 × 2.9, 7.8 × 5.3 × 4.6, 7.0 × 6.9 × 6.6, 9.3 × 9.2 × 2.7
energy above the lowest of the shapes tried (eV): 0.35, 2.31, 0.00, 0.51, 1.79, 4.95

Lowest (Å):
Ba 0.152 0.327 0.444
O 0.350 0.294 2.931
Ba 0.044 0.188 5.616
O 0.412 0.390 8.055
O 0.310 2.851 0.434
Ba 0.019 2.858 3.033
O 0.173 2.862 5.673
Ba -0.001 2.868 8.279
Ba 0.159 5.376 0.433
O 0.358 5.421 2.918
Ba 0.050 5.538 5.602
O 0.416 5.345 8.042
O 2.449 0.371 0.557
Ba 2.815 0.179 2.997
O 2.509 0.296 5.681
Ba 2.708 0.341 8.167
Ba 2.866 2.848 0.320
O 2.693 2.854 2.926
Ba 2.847 2.859 5.567
O 2.556 2.866 8.166
O 2.455 5.326 0.545
Ba 2.823 5.528 2.984
O 2.514 5.423 5.668
Ba 2.712 5.390 8.156

* * *

(BaO)5 clusters by shape (±0.017 eV):

| shape | neighbours per atom | length × width × height (Å) | energy above the lowest (eV) |
| --- | --- | --- | --- |
| flat ring | 2.0 | 7.3 × 7.2 × 0.0 | 3.55 |
| irregular | 3.0 | 4.4 × 4.2 × 3.0 | 0.00 |
| bent sheet | 2.6 | 8.9 × 2.8 × 1.0 | 1.68 |

Lowest (Å):
10
Ba5O5
Ba      2.454      0.863     -1.933
O      -1.024     -1.236      0.830
Ba     -0.840      0.827     -0.430
O       1.440      0.820      0.191
Ba      0.993     -2.306     -2.900
O       0.206     -0.021     -2.480
O       0.245     -3.396     -0.866
Ba     -1.771     -3.218      0.097
Ba      1.591     -1.636      0.594
O       2.767     -1.445     -1.598

* * *

(CaO)2 clusters by shape (±0.4 kcal/mol):

shape      neighbours per atom  length × width × height (Å)  energy above the lowest (kcal/mol)
chain      1.5                  6.2 × 0.1 × 0.0              61.4
flat ring  2.0                  2.1 × 2.0 × 0.0              0.0

Lowest (Å):
Ca (-0.03, 0.19, 0.21); O (-0.04, 0.23, 2.25); O (-0.02, 2.23, 0.24); Ca (-0.03, 2.27, 2.27)

* * *

(KF)9 clusters by shape (±0.4 kcal/mol):

{"shape": "stack of 3 rings of 6 atoms", "neighbours per atom": "3.3", "length × width × height (Å)": "5.1 × 5.1 × 4.5", "energy above the lowest of the shapes tried (kcal/mol)": "6.9"}
{"shape": "block of 2 × 3 × 3 atoms", "neighbours per atom": "3.7", "length × width × height (Å)": "5.2 × 5.2 × 2.6", "energy above the lowest of the shapes tried (kcal/mol)": "0.0"}

Lowest (Å):
18
K9F9
K       0.051      0.146      0.165
F       0.055      0.077      2.660
K       0.067      0.154      5.155
F       0.052      2.642      0.086
K       0.062      2.646      2.655
F       0.070      2.650      5.222
K       0.066      5.135      0.156
F       0.068      5.214      2.650
K       0.081      5.145      5.146
F       2.463      0.150      0.167
K       2.694      0.038      2.651
F       2.480      0.158      5.137
K       2.693      2.634      0.048
F       2.660      2.638      2.646
K       2.711      2.642      5.246
F       2.477      5.119      0.159
K       2.709      5.237      2.642
F       2.494      5.128      5.128

* * *

(NaI)2 clusters by shape (machine-learned potential, ±0.4 kcal/mol):

| shape | neighbours per atom | length × width × height (Å) | energy above the lowest (kcal/mol) |
| --- | --- | --- | --- |
| flat ring | 2.0 | 3.8 × 2.8 × 0.0 | 0.0 |
| chain | 1.5 | 8.5 × 0.0 × 0.0 | 25.0 |

Lowest (Å):
4
Na2I2
I      -2.857      2.152     -0.427
Na     -2.890     -0.741     -0.197
Na     -4.722      1.144     -2.408
I      -4.759     -1.746     -2.174

* * *

(PbS)15 clusters by shape (from a machine-learned potential, ±0.4 kcal/mol):

shape,neighbours per atom,length × width × height (Å),energy above the lowest of the shapes tried (kcal/mol)
hollow cage,3.0,10.0 × 9.6 × 5.1,44.3
block of 2 × 3 × 5 atoms,3.9,11.7 × 5.8 × 3.0,0.0
stack of 5 rings of 6 atoms,3.6,11.7 × 5.5 × 4.9,8.9

Lowest (Å):
Pb -0.038 -0.240 -0.576
S 0.053 -0.328 2.132
Pb -0.076 -0.249 5.115
S 0.067 -0.329 8.101
Pb -0.013 -0.241 10.809
S 0.027 2.551 -0.721
Pb -0.234 2.554 2.129
S 0.090 2.555 5.114
Pb -0.224 2.550 8.100
S 0.042 2.552 10.950
Pb -0.026 5.343 -0.582
S 0.063 5.433 2.127
Pb -0.069 5.357 5.112
S 0.067 5.432 8.096
Pb -0.018 5.344 10.805
S 2.482 -0.315 -0.681
Pb 2.673 -0.293 2.065
S 2.429 -0.301 5.112
Pb 2.687 -0.289 8.157
S 2.508 -0.308 10.904
Pb 2.689 2.545 -0.708
S 2.515 2.549 2.103
Pb 2.770 2.553 5.108
S 2.525 2.552 8.117
Pb 2.704 2.553 10.927
S 2.495 5.407 -0.685
Pb 2.683 5.391 2.062
S 2.436 5.403 5.109
Pb 2.687 5.394 8.159
S 2.503 5.414 10.905